Bond dissociation enthalpy by substituent, calculated (isolated molecules, 298.15 K, ±2 kJ/mol)

substituent	molecule	product	bond dissociation enthalpy (kJ/mol)
hydroxymethyl	NCC(N)C(=O)OCCO	[NH]C(CN)C(=O)OCCO + [H]	415
acetamido	CC(=O)NCOC(=O)C(N)CN	CC(=O)NCOC(=O)C([NH])CN + [H]	415
formyl	NCC(N)C(=O)OCC=O	[NH]C(CN)C(=O)OCC=O + [H]	419
methoxycarbonyl	COC(=O)COC(=O)C(N)CN	COC(=O)COC(=O)C([NH])CN + [H]	419
carboxy	NCC(N)C(=O)OCC(=O)O	[NH]C(CN)C(=O)OCC(=O)O + [H]	419
aminomethyl	NCCOC(=O)C(N)CN	[NH]C(CN)C(=O)OCCN + [H]	421
dimethylamino	CN(C)COC(=O)C(N)CN	CN(C)COC(=O)C([NH])CN + [H]	421
benzyl	NCC(N)C(=O)OCCc1ccccc1	[NH]C(CN)C(=O)OCCc1ccccc1 + [H]	421
methylsulfonyl	CS(=O)(=O)COC(=O)C(N)CN	CS(=O)(=O)COC(=O)C([NH])CN + [H]	421
trifluoromethyl	NCC(N)C(=O)OCC(F)(F)F	[NH]C(CN)C(=O)OCC(F)(F)F + [H]	422
H	COC(=O)C(N)CN	COC(=O)C([NH])CN + [H]	422
acetyl	CC(=O)COC(=O)C(N)CN	CC(=O)COC(=O)C([NH])CN + [H]	423
amino	NCOC(=O)C(N)CN	[NH]C(CN)C(=O)OCN + [H]	423
cyano	N#CCOC(=O)C(N)CN	N#CCOC(=O)C([NH])CN + [H]	424
isopropyl	CC(C)COC(=O)C(N)CN	CC(C)COC(=O)C([NH])CN + [H]	424
tert-butyl	CC(C)(C)COC(=O)C(N)CN	CC(C)(C)COC(=O)C([NH])CN + [H]	424
methyl	CCOC(=O)C(N)CN	CCOC(=O)C([NH])CN + [H]	424
cyclopropyl	NCC(N)C(=O)OCC1CC1	[NH]C(CN)C(=O)OCC1CC1 + [H]	424
phenyl	NCC(N)C(=O)OCc1ccccc1	[NH]C(CN)C(=O)OCc1ccccc1 + [H]	424
vinyl	C=CCOC(=O)C(N)CN	C=CCOC(=O)C([NH])CN + [H]	424
methylthio	CSCOC(=O)C(N)CN	CSCOC(=O)C([NH])CN + [H]	424
methoxy	COCOC(=O)C(N)CN	COCOC(=O)C([NH])CN + [H]	424
bromo	NCC(N)C(=O)OCBr	[NH]C(CN)C(=O)OCBr + [H]	424
mercapto	NCC(N)C(=O)OCS	[NH]C(CN)C(=O)OCS + [H]	425
carbamoyl	NCC(N)C(=O)OCC(N)=O	[NH]C(CN)C(=O)OCC(N)=O + [H]	425
ethynyl	C#CCOC(=O)C(N)CN	C#CCOC(=O)C([NH])CN + [H]	425
fluoro	NCC(N)C(=O)OCF	[NH]C(CN)C(=O)OCF + [H]	425
acetoxy	CC(=O)OCOC(=O)C(N)CN	CC(=O)OCOC(=O)C([NH])CN + [H]	426
nitro	NCC(N)C(=O)OC[N+](=O)[O-]	[NH]C(CN)C(=O)OC[N+](=O)[O-] + [H]	428
chloro	NCC(N)C(=O)OCCl	[NH]C(CN)C(=O)OCCl + [H]	429
ethyl	CCCOC(=O)C(N)CN	CCCOC(=O)C([NH])CN + [H]	429
hydroxy	NCC(N)C(=O)OCO	[NH]C(CN)C(=O)OCO + [H]	430